# Effects of one substituent (computed, isolated molecules, 298.15 K, machine-learned potential, ±0.5 kcal/mol)

## Bond dissociation enthalpy

substituent     molecule                    product                              bond dissociation enthalpy (kcal/mol)
methylsulfinyl  CC(=O)CSC(=O)CS(C)=O        CC(=O)[CH]SC(=O)CS(C)=O + [H]        91.9
nitro           CC(=O)CSC(=O)C[N+](=O)[O-]  CC(=O)[CH]SC(=O)C[N+](=O)[O-] + [H]  88.3
methylsulfonyl  CC(=O)CSC(=O)CS(C)(=O)=O    CC(=O)[CH]SC(=O)CS(C)(=O)=O + [H]    92.9
4-methylphenyl  CC(=O)CSC(=O)Cc1ccc(C)cc1   CC(=O)[CH]SC(=O)Cc1ccc(C)cc1 + [H]   86.9
H               CC(=O)CSC(C)=O              CC(=O)[CH]SC(C)=O + [H]              87.1
cyanomethyl     CC(=O)CSC(=O)CCC#N          CC(=O)[CH]SC(=O)CCC#N + [H]          89.6

substituent      molecule                                    product                       bond dissociation enthalpy (kcal/mol)
vinyl            styrene (C=Cc1ccccc1)                       C=Cc1[c]cccc1 + [H]           112.1
cyclopropyl      cyclopropylbenzene (c1ccc(C2CC2)cc1)        [c]1ccccc1C1CC1 + [H]         112.0
aminomethyl      aminomethylbenzene (NCc1ccccc1)             NCc1[c]cccc1 + [H]            112.4
acetamido        acetamidobenzene (CC(=O)Nc1ccccc1)          CC(=O)Nc1[c]cccc1 + [H]       112.9
ethynyl          ethynylbenzene (C#Cc1ccccc1)                C#Cc1[c]cccc1 + [H]           113.9
chloro           chlorobenzene (Clc1ccccc1)                  Clc1[c]cccc1 + [H]            114.5
nitro            nitrobenzene (O=[N+]([O-])c1ccccc1)         O=[N+]([O-])c1[c]cccc1 + [H]  115.6
hydroxy          phenol (Oc1ccccc1)                          Oc1[c]cccc1 + [H]             113.2
isopropyl        isopropylbenzene (CC(C)c1ccccc1)            CC(C)c1[c]cccc1 + [H]         111.9
hydroxymethyl    benzyl alcohol (OCc1ccccc1)                 OCc1[c]cccc1 + [H]            112.6
dimethylamino    dimethylaminobenzene (CN(C)c1ccccc1)        CN(C)c1[c]cccc1 + [H]         111.1
fluoro           fluorobenzene (Fc1ccccc1)                   Fc1[c]cccc1 + [H]             115.2
methylthio       methylthiobenzene (CSc1ccccc1)              CSc1[c]cccc1 + [H]            111.2
trifluoromethyl  trifluoromethylbenzene (FC(F)(F)c1ccccc1)   FC(F)(F)c1[c]cccc1 + [H]      114.1
methyl           toluene (Cc1ccccc1)                         Cc1[c]cccc1 + [H]             112.4
cyano            benzonitrile (N#Cc1ccccc1)                  N#Cc1[c]cccc1 + [H]           114.5
phenyl           biphenyl (c1ccc(-c2ccccc2)cc1)              [c]1ccccc1-c1ccccc1 + [H]     112.5
carboxy          benzoic acid (O=C(O)c1ccccc1)               O=C(O)c1[c]cccc1 + [H]        113.8
acetoxy          phenyl acetate (CC(=O)Oc1ccccc1)            CC(=O)Oc1[c]cccc1 + [H]       113.9
tert-butyl       tert-butylbenzene (CC(C)(C)c1ccccc1)        CC(C)(C)c1[c]cccc1 + [H]      111.2
H                benzene (c1ccccc1)                          [c]1ccccc1 + [H]              112.6
methylsulfonyl   methylsulfonylbenzene (CS(=O)(=O)c1ccccc1)  CS(=O)(=O)c1[c]cccc1 + [H]    114.4
ethyl            ethylbenzene (CCc1ccccc1)                   CCc1[c]cccc1 + [H]            112.5
acetyl           acetophenone (CC(=O)c1ccccc1)               CC(=O)c1[c]cccc1 + [H]        111.8
methoxycarbonyl  methoxycarbonylbenzene (COC(=O)c1ccccc1)    COC(=O)c1[c]cccc1 + [H]       113.7
carbamoyl        carbamoylbenzene (NC(=O)c1ccccc1)           NC(=O)c1[c]cccc1 + [H]        110.8
formyl           benzaldehyde (O=Cc1ccccc1)                  O=Cc1[c]cccc1 + [H]           113.4
bromo            bromobenzene (Brc1ccccc1)                   Brc1[c]cccc1 + [H]            114.0
methoxy          anisole (COc1ccccc1)                        COc1[c]cccc1 + [H]            112.5
benzyl           benzylbenzene (c1ccc(Cc2ccccc2)cc1)         [c]1ccccc1Cc1ccccc1 + [H]     112.6
mercapto         thiophenol (Sc1ccccc1)                      Sc1[c]cccc1 + [H]             112.8
amino            aniline (Nc1ccccc1)                         Nc1[c]cccc1 + [H]             113.2

## Hydrolysis of the C(=O)-N bond with O

substituent      molecule                        product                             reaction enthalpy (kcal/mol)
cyano            N#CCNC(=O)OCCc1ccccc1           N#CCN + O=C(O)OCCc1ccccc1           6.6
mercapto         O=C(NCS)OCCc1ccccc1             NCS + O=C(O)OCCc1ccccc1             8.5
isopropyl        CC(C)CNC(=O)OCCc1ccccc1         CC(C)CN + O=C(O)OCCc1ccccc1         9.7
aminomethyl      NCCNC(=O)OCCc1ccccc1            NCCN + O=C(O)OCCc1ccccc1            9.4
methyl           CCNC(=O)OCCc1ccccc1             CCN + O=C(O)OCCc1ccccc1             9.1
bromo            O=C(NCBr)OCCc1ccccc1            NCBr + O=C(O)OCCc1ccccc1            4.1
acetyl           CC(=O)CNC(=O)OCCc1ccccc1        CC(=O)CN + O=C(O)OCCc1ccccc1        8.9
methoxycarbonyl  COC(=O)CNC(=O)OCCc1ccccc1       COC(=O)CN + O=C(O)OCCc1ccccc1       8.2
H                CNC(=O)OCCc1ccccc1              CN + O=C(O)OCCc1ccccc1              8.8
ethynyl          C#CCNC(=O)OCCc1ccccc1           C#CCN + O=C(O)OCCc1ccccc1           6.7
nitro            O=C(NC[N+](=O)[O-])OCCc1ccccc1  NC[N+](=O)[O-] + O=C(O)OCCc1ccccc1  7.0
cyclopropyl      O=C(NCC1CC1)OCCc1ccccc1         NCC1CC1 + O=C(O)OCCc1ccccc1         9.5
carboxy          O=C(O)CNC(=O)OCCc1ccccc1        NCC(=O)O + O=C(O)OCCc1ccccc1        8.2
trifluoromethyl  O=C(NCC(F)(F)F)OCCc1ccccc1      NCC(F)(F)F + O=C(O)OCCc1ccccc1      6.5
methylsulfonyl   CS(=O)(=O)CNC(=O)OCCc1ccccc1    CS(=O)(=O)CN + O=C(O)OCCc1ccccc1    7.7
chloro           O=C(NCCl)OCCc1ccccc1            NCCl + O=C(O)OCCc1ccccc1            4.5
dimethylamino    CN(C)CNC(=O)OCCc1ccccc1         CN(C)CN + O=C(O)OCCc1ccccc1         8.9
methylthio       CSCNC(=O)OCCc1ccccc1            CSCN + O=C(O)OCCc1ccccc1            9.1
formyl           O=CCNC(=O)OCCc1ccccc1           NCC=O + O=C(O)OCCc1ccccc1           8.3
fluoro           O=C(NCF)OCCc1ccccc1             NCF + O=C(O)OCCc1ccccc1             4.2
vinyl            C=CCNC(=O)OCCc1ccccc1           C=CCN + O=C(O)OCCc1ccccc1           8.5
acetoxy          CC(=O)OCNC(=O)OCCc1ccccc1       CC(=O)OCN + O=C(O)OCCc1ccccc1       8.4
ethyl            CCCNC(=O)OCCc1ccccc1            CCCN + O=C(O)OCCc1ccccc1            9.3
methoxy          COCNC(=O)OCCc1ccccc1            COCN + O=C(O)OCCc1ccccc1            7.3
amino            NCNC(=O)OCCc1ccccc1             NCN + O=C(O)OCCc1ccccc1             9.2
hydroxymethyl    O=C(NCCO)OCCc1ccccc1            NCCO + O=C(O)OCCc1ccccc1            9.5
hydroxy          O=C(NCO)OCCc1ccccc1             NCO + O=C(O)OCCc1ccccc1             9.1
tert-butyl       CC(C)(C)CNC(=O)OCCc1ccccc1      CC(C)(C)CN + O=C(O)OCCc1ccccc1      10.0